Enthalpies of homolysis (computed, gas phase, 298.15 K, ±0.02 eV)

**ClCCOc1nnn[nH]1**

bond: radicals formed, enthalpy of homolysis (eV)
- C-O: [O]CCCl + [c]1nnn[nH]1, 4.875
- N-H: ClCCOC1=NN=N[N]1 + [H], 4.440
- C-H: ClC[CH]Oc1nnn[nH]1 + [H], 4.247
- C-H: Cl[CH]COc1nnn[nH]1 + [H], 4.224
- C-C: [CH2]Cl + [CH2]Oc1nnn[nH]1, 3.854
- C-Cl: [Cl] + [CH2]COc1nnn[nH]1, 3.654
- C-O: [CH2]CCl + [O]c1nnn[nH]1, 3.026

**ClCNc1cc(Cl)c(Br)c(Cl)c1Cl**

- C-H: ClCNc1[c]c(Cl)c(Br)c(Cl)c1Cl + [H], 4.972
- C-N: [NH]CCl + Clc1[c]cc(Cl)c(Br)c1Cl, 4.583
- C-Cl: ClCNc1[c]c(Cl)c(Br)c(Cl)c1 + [Cl], 4.194
- N-H: ClC[N]c1cc(Cl)c(Br)c(Cl)c1Cl + [H], 4.143
- C-Cl: ClCNc1c[c]c(Br)c(Cl)c1Cl + [Cl], 4.128
- C-H: Cl[CH]Nc1cc(Cl)c(Br)c(Cl)c1Cl + [H], 4.122
- C-Cl: ClCNc1cc(Cl)c(Br)[c]c1Cl + [Cl], 4.106
- C-Br: ClCNc1cc(Cl)[c]c(Cl)c1Cl + [Br], 3.528
- C-Cl: [Cl] + [CH2]Nc1cc(Cl)c(Br)c(Cl)c1Cl, 3.371
- C-N: [CH2]Cl + [NH]c1cc(Cl)c(Br)c(Cl)c1Cl, 3.276

**ClCOC1CCCC1**

- C-H: ClCOC1[CH]CCC1 + [H], 4.245
- C-H: ClCOC1C[CH]CC1 + [H], 4.191
- C-H: ClCO[C]1CCCC1 + [H], 4.152
- C-H: Cl[CH]OC1CCCC1 + [H], 4.133
- C-O: [CH2]Cl + [O]C1CCCC1, 3.713
- C-O: [O]CCl + [CH]1CCCC1, 3.677
- C-Cl: [Cl] + [CH2]OC1CCCC1, 3.636

**ClCOC1CCc2ocnc21**

- C-H: ClCOC1CCc2o[c]nc21 + [H], 5.148
- C-H: ClCOC1[CH]Cc2ocnc21 + [H], 4.290
- C-H: Cl[CH]OC1CCc2ocnc21 + [H], 4.229
- C-H: ClCO[C]1CCc2ocnc21 + [H], 3.917
- C-O: [CH2]Cl + [O]C1CCc2ocnc21, 3.838
- C-H: ClCOC1C[CH]c2ocnc21 + [H], 3.744
- C-Cl: [Cl] + [CH2]OC1CCc2ocnc21, 3.620
- C-O: [O]CCl + [CH]1CCc2ocnc21, 3.339